# Tautomeric equilibria, calculated (isolated molecules, 298.15 K, ±0.4 kcal/mol)

| tautomer A | tautomer B | ΔH (A to B) (kcal/mol) | ΔG (A to B) (kcal/mol) |
| --- | --- | --- | --- |
| CNC(=O)C(N)OC(C)=O | CNC(O)C(=N)OC(C)=O | 22.9 | 23.4 |
| CNC(=O)C(N)OC(C)=O | C=C(O)OC(N)C(O)=NC | 37.2 | 38.7 |
| CNC(=O)C(N)OC(C)=O | CNC(O)=C(N)OC(C)=O | 31.0 | 31.4 |
| CNC(=O)C(N)OC(C)=O | C=C(O)OC(N)=C(O)NC | 52.3 | 53.7 |
| CNC(=O)C(N)S | CNC(O)C(=N)S | 19.8 | 20.7 |
| CNC(=O)C(N)S | CNC(O)=C(N)S | 18.6 | 19.3 |
| CNC(=O)C(N)S | CNC(O)C(N)=S | 7.9 | 9.3 |
| CNC(=O)C(N)S | CN=C(O)C(N)S | 13.7 | 14.1 |
| CNC(=O)C(N)S(C)(=O)=O | CNC(O)C(=N)S(C)(=O)=O | 27.5 | 28.1 |
| CNC(=O)C(N)S(C)(=O)=O | CN=C(O)C(N)S(C)(=O)=O | 12.6 | 13.2 |
| CNC(=O)C(N)S(C)(=O)=O | CNC(O)=C(N)S(C)(=O)=O | 14.4 | 15.1 |
| CNC(=O)C(N)S(C)=O | CNC(O)=C(N)S(C)=O | 24.7 | 25.0 |
| CNC(=O)C(N)S(C)=O | CNC(O)C(=N)S(C)=O | 26.2 | 26.5 |
| CNC(=O)C(N)S(C)=O | CN=C(O)C(N)S(C)=O | 12.4 | 12.8 |
| CNC(=O)C(N)SC | CN=C(O)C(N)SC | 13.4 | 13.8 |
| CNC(=O)C(N)SC | CNC(O)=C(N)SC | 18.8 | 19.1 |
| CNC(=O)C(N)SC | CNC(O)C(=N)SC | 19.6 | 20.5 |
| CNC(=O)C(N)[N+](=O)[O-] | CN=C(O)C(N)[N+](=O)[O-] | 14.2 | 14.4 |
| CNC(=O)C(N)[N+](=O)[O-] | CN=C(O)C(N)=[N+]([O-])O | 15.9 | 16.7 |
| CNC(=O)C(N)[N+](=O)[O-] | CNC(O)=C(N)[N+](=O)[O-] | 6.5 | 7.2 |
| CNC(=O)C(N)[N+](=O)[O-] | CNC(=O)C(N)=[N+]([O-])O | 2.2 | 2.6 |